Calculated positions (pm), relaxed molecules. Atoms in the order of the SMILES, hydrogens last

17
C6H6N2O3
N -123.3 349.3 -137.8
C -43.6 307.5 -65.2
C 59.3 257.5 25.3
C 32.8 118.7 75.7
N -71.3 54.4 43.2
C -89.3 -73.9 98.3
O -109.5 -92.9 215.4
C -90.1 -183.8 -5.2
C 48.3 -206.2 -60.3
O 148.3 -151.5 -21.7
O 47.5 -297.3 -158.8
H 155.7 258.8 -25.8
H 68.5 325.1 110.5
H 109.1 76.5 141.0
H -125.0 -276.1 40.5
H -156.8 -158.1 -87.4
H 139.1 -307.8 -187.7

Bonds of each atom but hydrogen, with their lengths:
N1: C2 115.6
C2: N1 115.6, C3 145.9
C3: C2 145.9, C4 150.0, H12 109.1, H13 109.1
C4: C3 150.0, N5 126.6, H14 108.9
N5: C4 126.6, C6 140.8
C6: N5 140.8, O7 120.3, C8 151.0
O7: C6 120.3
C8: C6 151.0, C9 150.6, H15 108.7, H16 108.9
C9: C8 150.6, O10 120.3, O11 134.2
O10: C9 120.3
O11: C9 134.2, H17 96.6

Double bonds: C4=N5, C6=O7, C9=O10
Triple bond: N1#C2

SMILES: N#CC/C=N/C(=O)CC(=O)O

17
C5H9BrOS
C -227.7 44.8 -116.7
S -120.3 -97.0 -145.7
C -65.6 -129.4 23.5
C 26.2 -21.4 77.8
Br 58.9 -59.5 267.4
C 158.8 -11.2 6.0
C 231.0 118.4 31.5
O 178.7 216.5 78.2
H -279.5 64.1 -210.3
H -301.1 21.6 -39.8
H -171.4 133.5 -88.9
H -153.0 -140.2 87.6
H -13.9 -225.2 20.8
H -22.8 75.5 79.3
H 224.1 -95.1 30.8
H 140.8 -16.0 -102.1
H 336.9 120.6 0.8

Bonds of each atom but hydrogen, with their lengths:
C1: S2 180.2, H9 108.7, H10 108.8, H11 108.7
S2: C1 180.2, C3 180.7
C3: S2 180.7, C4 151.8, H12 108.9, H13 108.9
C4: C3 151.8, Br5 196.1, C6 151.1, H14 108.6
Br5: C4 196.1
C6: C4 151.1, C7 150.5, H15 109.2, H16 109.7
C7: C6 150.5, O8 120.6, H17 110.3
O8: C7 120.6

Double bond: C7=O8

SMILES: CSC[C@@H](Br)CC=O

17
C5H8ClNO2
O -239.4 149.8 -204.3
C -167.6 77.5 -141.1
N -32.7 70.4 -121.9
C -34.4 -46.2 -33.4
C 22.8 -24.6 105.1
C 173.9 -17.4 104.5
O 212.5 90.8 20.3
C -188.5 -42.7 -46.2
Cl -265.5 -184.7 -116.2
H 42.6 133.5 -143.7
H 8.7 -134.8 -80.3
H -7.6 -107.7 169.0
H -18.2 67.4 147.3
H 215.2 -111.4 66.6
H 211.0 -2.2 206.0
H 307.9 99.0 22.8
H -240.5 -16.7 45.7

Bonds of each atom but hydrogen, with their lengths:
O1: C2 119.9
C2: O1 119.9, N3 136.4, C8 154.6
N3: C2 136.4, C4 146.4, H10 100.6
C4: N3 146.4, C5 151.4, C8 154.7, H11 109.1
C5: C4 151.4, C6 151.3, H12 109.1, H13 109.2
C6: C5 151.3, O7 142.4, H14 109.4, H15 109.1
O7: C6 142.4, H16 95.8
C8: C2 154.6, C4 154.7, Cl9 176.0, H17 108.7
Cl9: C8 176.0

Double bond: O1=C2

SMILES: O=C1N[C@@H](CCO)[C@@H]1Cl